# Bond dissociation enthalpy by substituent, calculated (isolated molecules, 298.15 K, ±0.02 eV)

{"substituent": "methoxycarbonyl", "molecule": "COC(=O)C1C=C(N(C)C)C1", "product": "COC(=O)C1[CH]C(N(C)C)=C1 + [H]", "bond_dissociation_enthalpy_ev": 4.038}
{"substituent": "phenyl", "molecule": "CN(C)C1=CC(c2ccccc2)C1", "product": "CN(C)C1=CC(c2ccccc2)[CH]1 + [H]", "bond_dissociation_enthalpy_ev": 3.988}
{"substituent": "4-methylphenyl", "molecule": "Cc1ccc(C2C=C(N(C)C)C2)cc1", "product": "Cc1ccc(C2[CH]C(N(C)C)=C2)cc1 + [H]", "bond_dissociation_enthalpy_ev": 3.987}
{"substituent": "4-nitrophenyl", "molecule": "CN(C)C1=CC(c2ccc([N+](=O)[O-])cc2)C1", "product": "CN(C)C1=CC(c2ccc([N+](=O)[O-])cc2)[CH]1 + [H]", "bond_dissociation_enthalpy_ev": 3.991}
{"substituent": "H", "molecule": "CN(C)C1=CCC1", "product": "CN(C)C1=CC[CH]1 + [H]", "bond_dissociation_enthalpy_ev": 3.993}
{"substituent": "4-chlorophenyl", "molecule": "CN(C)C1=CC(c2ccc(Cl)cc2)C1", "product": "CN(C)C1=CC(c2ccc(Cl)cc2)[CH]1 + [H]", "bond_dissociation_enthalpy_ev": 3.985}

{"substituent": "ethyl", "molecule": "CCc1ccc(S(C)(=O)=O)cc1", "product": "CCc1c[c]c(S(C)(=O)=O)cc1 + [H]", "bond_dissociation_enthalpy_ev": 4.955}
{"substituent": "methylthio", "molecule": "CSc1ccc(S(C)(=O)=O)cc1", "product": "CSc1c[c]c(S(C)(=O)=O)cc1 + [H]", "bond_dissociation_enthalpy_ev": 4.955}
{"substituent": "ethynyl", "molecule": "C#Cc1ccc(S(C)(=O)=O)cc1", "product": "C#Cc1c[c]c(S(C)(=O)=O)cc1 + [H]", "bond_dissociation_enthalpy_ev": 4.971}
{"substituent": "chloro", "molecule": "CS(=O)(=O)c1ccc(Cl)cc1", "product": "CS(=O)(=O)c1[c]cc(Cl)cc1 + [H]", "bond_dissociation_enthalpy_ev": 4.973}
{"substituent": "aminomethyl", "molecule": "CS(=O)(=O)c1ccc(CN)cc1", "product": "CS(=O)(=O)c1[c]cc(CN)cc1 + [H]", "bond_dissociation_enthalpy_ev": 4.945}
{"substituent": "nitro", "molecule": "CS(=O)(=O)c1ccc([N+](=O)[O-])cc1", "product": "CS(=O)(=O)c1[c]cc([N+](=O)[O-])cc1 + [H]", "bond_dissociation_enthalpy_ev": 4.992}
{"substituent": "mercapto", "molecule": "CS(=O)(=O)c1ccc(S)cc1", "product": "CS(=O)(=O)c1[c]cc(S)cc1 + [H]", "bond_dissociation_enthalpy_ev": 4.963}
{"substituent": "acetyl", "molecule": "CC(=O)c1ccc(S(C)(=O)=O)cc1", "product": "CC(=O)c1c[c]c(S(C)(=O)=O)cc1 + [H]", "bond_dissociation_enthalpy_ev": 4.955}
{"substituent": "formyl", "molecule": "CS(=O)(=O)c1ccc(C=O)cc1", "product": "CS(=O)(=O)c1[c]cc(C=O)cc1 + [H]", "bond_dissociation_enthalpy_ev": 4.962}
{"substituent": "acetoxy", "molecule": "CC(=O)Oc1ccc(S(C)(=O)=O)cc1", "product": "CC(=O)Oc1c[c]c(S(C)(=O)=O)cc1 + [H]", "bond_dissociation_enthalpy_ev": 4.970}
{"substituent": "carbamoyl", "molecule": "CS(=O)(=O)c1ccc(C(N)=O)cc1", "product": "CS(=O)(=O)c1[c]cc(C(N)=O)cc1 + [H]", "bond_dissociation_enthalpy_ev": 4.963}
{"substituent": "H", "molecule": "CS(=O)(=O)c1ccccc1 (methylsulfonylbenzene)", "product": "CS(=O)(=O)c1[c]cccc1 + [H]", "bond_dissociation_enthalpy_ev": 4.963}

{"substituent": "4-pyridyl", "molecule": "C1=CN(c2ccncc2)C=CN1", "product": "[C]1=CNC=CN1c1ccncc1 + [H]", "bond_dissociation_enthalpy_ev": 4.413}
{"substituent": "ethynyl", "molecule": "C#CN1C=CNC=C1", "product": "C#CN1[C]=CNC=C1 + [H]", "bond_dissociation_enthalpy_ev": 4.506}
{"substituent": "methylsulfinyl", "molecule": "CS(=O)N1C=CNC=C1", "product": "CS(=O)N1[C]=CNC=C1 + [H]", "bond_dissociation_enthalpy_ev": 4.357}
{"substituent": "4-cyanophenyl", "molecule": "N#Cc1ccc(N2C=CNC=C2)cc1", "product": "N#Cc1ccc(N2[C]=CNC=C2)cc1 + [H]", "bond_dissociation_enthalpy_ev": 4.378}
{"substituent": "amino", "molecule": "NN1C=CNC=C1", "product": "NN1[C]=CNC=C1 + [H]", "bond_dissociation_enthalpy_ev": 4.203}
{"substituent": "dimethylphosphino", "molecule": "CP(C)N1C=CNC=C1", "product": "CP(C)N1[C]=CNC=C1 + [H]", "bond_dissociation_enthalpy_ev": 4.311}
{"substituent": "fluoromethyl", "molecule": "FCN1C=CNC=C1", "product": "FCN1[C]=CNC=C1 + [H]", "bond_dissociation_enthalpy_ev": 4.405}
{"substituent": "silyl", "molecule": "[SiH3]N1C=CNC=C1", "product": "[SiH3]N1[C]=CNC=C1 + [H]", "bond_dissociation_enthalpy_ev": 4.340}
{"substituent": "carbamoyl", "molecule": "NC(=O)N1C=CNC=C1", "product": "NC(=O)N1[C]=CNC=C1 + [H]", "bond_dissociation_enthalpy_ev": 4.207}
{"substituent": "formyl", "molecule": "O=CN1C=CNC=C1", "product": "O=CN1[C]=CNC=C1 + [H]", "bond_dissociation_enthalpy_ev": 4.542}
{"substituent": "methoxy", "molecule": "CON1C=CNC=C1", "product": "CON1[C]=CNC=C1 + [H]", "bond_dissociation_enthalpy_ev": 4.368}
{"substituent": "2-furyl", "molecule": "C1=CN(c2ccco2)C=CN1", "product": "[C]1=CNC=CN1c1ccco1 + [H]", "bond_dissociation_enthalpy_ev": 4.295}